# Calculated bond strengths (isolated molecules, 298.15 K, some bonds left out, ±1.9 kJ/mol)

## Fc1nsc(F)c1F

| bond | radicals formed | bond dissociation enthalpy (kJ/mol) |
| --- | --- | --- |
| C-F | [F] + Fc1[c]nsc1F | 519 |
| C-F | Fc1[c]c(F)sn1 + [F] | 511 |
| C-F | Fc1[c]snc1F + [F] | 509 |

## C=CC1CC1=O

| bond | radicals formed | bond dissociation enthalpy (kJ/mol) |
| --- | --- | --- |
| C-H | [CH]=CC1CC1=O + [H] | 466 |
| C-H | C=[C]C1CC1=O + [H] | 444 |
| C-H | C=C[C]1CC1=O + [H] | 370 |

## C=CC(C=NO)NC(=C)c1cnnnc1NN

| bond | radicals formed | bond dissociation enthalpy (kJ/mol) |
| --- | --- | --- |
| C-H | [CH]=C(NC(C=C)C=NO)c1cnnnc1NN + [H] | 476 |
| C-C | C=[C]NC(C=C)C=NO + NNc1[c]cnnn1 | 474 |
| C-H | [CH]=CC(C=NO)NC(=C)c1cnnnc1NN + [H] | 466 |
| C-H | C=[C]C(C=NO)NC(=C)c1cnnnc1NN + [H] | 462 |
| C-H | C=CC(C=NO)NC(=C)c1[c]nnnc1NN + [H] | 456 |
| C-H | C=CC([C]=NO)NC(=C)c1cnnnc1NN + [H] | 447 |
| C-N | C=CC([NH])C=NO + C=[C]c1cnnnc1NN | 388 |
| N-H | C=CC(C=NO)[N]C(=C)c1cnnnc1NN + [H] | 369 |
| C-N | C=CC(C=NO)NC(=C)c1[c]nnnc1 + [NH]N | 367 |
| O-H | C=CC(C=N[O])NC(=C)c1cnnnc1NN + [H] | 350 |
| N-H | C=CC(C=NO)NC(=C)c1cnnnc1N[NH] + [H] | 348 |
| C-C | [CH]=C + C=C(N[CH]C=NO)c1cnnnc1NN | 327 |
| N-H | C=CC(C=NO)NC(=C)c1cnnnc1[N]N + [H] | 324 |
| C-C | C=C[CH]NC(=C)c1cnnnc1NN + [CH]=NO | 319 |
| C-H | C=C[C](C=NO)NC(=C)c1cnnnc1NN + [H] | 304 |
| N-N | C=CC(C=NO)NC(=C)c1cnnnc1[NH] + [NH2] | 283 |
| N-O | C=CC(C=[N])NC(=C)c1cnnnc1NN + [OH] | 264 |
| C-N | C=C[CH]C=NO + C=C([NH])c1cnnnc1NN | 200 |